Tautomeric equilibria, computed (gas phase, 298.15 K, from a machine-learned potential, ±1.7 kJ/mol)

{"tautomer_a": "NC(C=C(O)O)CO", "tautomer_b": "NC(CO)CC(=O)O", "delta_h_a_to_b_kj_per_mol": -85, "delta_g_a_to_b_kj_per_mol": -87}
{"tautomer_a": "NC(C=CO)CS", "tautomer_b": "NC(CS)CC=O", "delta_h_a_to_b_kj_per_mol": -21, "delta_g_a_to_b_kj_per_mol": -23}
{"tautomer_a": "NC(C=[N+]([O-])O)CS", "tautomer_b": "NC(CS)C[N+](=O)[O-]", "delta_h_a_to_b_kj_per_mol": -53, "delta_g_a_to_b_kj_per_mol": -50}
{"tautomer_a": "NCCC(N)C=C(N)O", "tautomer_b": "NCCC(N)CC(N)=O", "delta_h_a_to_b_kj_per_mol": -85, "delta_g_a_to_b_kj_per_mol": -87}
{"tautomer_a": "N=C(O)CC(N)CCN", "tautomer_b": "NCCC(N)CC(N)=O", "delta_h_a_to_b_kj_per_mol": -58, "delta_g_a_to_b_kj_per_mol": -55}
{"tautomer_a": "NCCC(N)C=[N+]([O-])O", "tautomer_b": "NCCC(N)C[N+](=O)[O-]", "delta_h_a_to_b_kj_per_mol": -55, "delta_g_a_to_b_kj_per_mol": -54}
{"tautomer_a": "C#CCC(O)CC(=N)O", "tautomer_b": "C#CCC(O)CC(N)=O", "delta_h_a_to_b_kj_per_mol": -56, "delta_g_a_to_b_kj_per_mol": -59}
{"tautomer_a": "C#CCC(O)C=C(N)O", "tautomer_b": "C#CCC(O)CC(N)=O", "delta_h_a_to_b_kj_per_mol": -96, "delta_g_a_to_b_kj_per_mol": -98}